Effects of one substituent, calculated (isolated molecules, 298.15 K, machine-learned potential, ±2 kJ/mol)

Bond dissociation enthalpy:

substituent	molecule	product	bond dissociation enthalpy (kJ/mol)
amino	NN1CCC(Cc2ccccc2)CC1=O	NN1C[CH]C(Cc2ccccc2)CC1=O + [H]	419
vinyl	C=CN1CCC(Cc2ccccc2)CC1=O	C=CN1C[CH]C(Cc2ccccc2)CC1=O + [H]	418
isopropyl	CC(C)N1CCC(Cc2ccccc2)CC1=O	CC(C)N1C[CH]C(Cc2ccccc2)CC1=O + [H]	418
carboxy	O=C(O)N1CCC(Cc2ccccc2)CC1=O	O=C(O)N1C[CH]C(Cc2ccccc2)CC1=O + [H]	416
methylsulfonyl	CS(=O)(=O)N1CCC(Cc2ccccc2)CC1=O	CS(=O)(=O)N1C[CH]C(Cc2ccccc2)CC1=O + [H]	414
bromo	O=C1CC(Cc2ccccc2)CCN1Br	O=C1CC(Cc2ccccc2)[CH]CN1Br + [H]	421
acetamido	CC(=O)NN1CCC(Cc2ccccc2)CC1=O	CC(=O)NN1C[CH]C(Cc2ccccc2)CC1=O + [H]	415
methoxycarbonyl	COC(=O)N1CCC(Cc2ccccc2)CC1=O	COC(=O)N1C[CH]C(Cc2ccccc2)CC1=O + [H]	413
chloro	O=C1CC(Cc2ccccc2)CCN1Cl	O=C1CC(Cc2ccccc2)[CH]CN1Cl + [H]	421
fluoro	O=C1CC(Cc2ccccc2)CCN1F	O=C1CC(Cc2ccccc2)[CH]CN1F + [H]	423
ethyl	CCN1CCC(Cc2ccccc2)CC1=O	CCN1C[CH]C(Cc2ccccc2)CC1=O + [H]	418
mercapto	O=C1CC(Cc2ccccc2)CCN1S	O=C1CC(Cc2ccccc2)[CH]CN1S + [H]	415
methoxy	CON1CCC(Cc2ccccc2)CC1=O	CON1C[CH]C(Cc2ccccc2)CC1=O + [H]	420
nitro	O=C1CC(Cc2ccccc2)CCN1[N+](=O)[O-]	O=C1CC(Cc2ccccc2)[CH]CN1[N+](=O)[O-] + [H]	423
cyclopropyl	O=C1CC(Cc2ccccc2)CCN1C1CC1	O=C1CC(Cc2ccccc2)[CH]CN1C1CC1 + [H]	418
trifluoromethyl	O=C1CC(Cc2ccccc2)CCN1C(F)(F)F	O=C1CC(Cc2ccccc2)[CH]CN1C(F)(F)F + [H]	419
ethynyl	C#CN1CCC(Cc2ccccc2)CC1=O	C#CN1C[CH]C(Cc2ccccc2)CC1=O + [H]	419
acetoxy	CC(=O)ON1CCC(Cc2ccccc2)CC1=O	CC(=O)ON1C[CH]C(Cc2ccccc2)CC1=O + [H]	420
hydroxy	O=C1CC(Cc2ccccc2)CCN1O	O=C1CC(Cc2ccccc2)[CH]CN1O + [H]	421
carbamoyl	NC(=O)N1CCC(Cc2ccccc2)CC1=O	NC(=O)N1C[CH]C(Cc2ccccc2)CC1=O + [H]	412
acetyl	CC(=O)N1CCC(Cc2ccccc2)CC1=O	CC(=O)N1C[CH]C(Cc2ccccc2)CC1=O + [H]	414
hydroxymethyl	O=C1CC(Cc2ccccc2)CCN1CO	O=C1CC(Cc2ccccc2)[CH]CN1CO + [H]	419
tert-butyl	CC(C)(C)N1CCC(Cc2ccccc2)CC1=O	CC(C)(C)N1C[CH]C(Cc2ccccc2)CC1=O + [H]	414
formyl	O=CN1CCC(Cc2ccccc2)CC1=O	O=CN1C[CH]C(Cc2ccccc2)CC1=O + [H]	419
methylthio	CSN1CCC(Cc2ccccc2)CC1=O	CSN1C[CH]C(Cc2ccccc2)CC1=O + [H]	419
methyl	CN1CCC(Cc2ccccc2)CC1=O	CN1C[CH]C(Cc2ccccc2)CC1=O + [H]	418
H	O=C1CC(Cc2ccccc2)CCN1	O=C1CC(Cc2ccccc2)[CH]CN1 + [H]	418
cyano	N#CN1CCC(Cc2ccccc2)CC1=O	N#CN1C[CH]C(Cc2ccccc2)CC1=O + [H]	418
aminomethyl	NCN1CCC(Cc2ccccc2)CC1=O	NCN1C[CH]C(Cc2ccccc2)CC1=O + [H]	419
dimethylamino	CN(C)N1CCC(Cc2ccccc2)CC1=O	CN(C)N1C[CH]C(Cc2ccccc2)CC1=O + [H]	418

substituent	molecule	product	bond dissociation enthalpy (kJ/mol)
acetyl	CCNc1cccc(C(C)=O)c1	CCNc1cc[c]c(C(C)=O)c1 + [H]	472
methylthio	CCNc1cccc(SC)c1	CCNc1cc[c]c(SC)c1 + [H]	474
methoxy	CCNc1cccc(OC)c1	CCNc1cc[c]c(OC)c1 + [H]	475
ethynyl	C#Cc1cccc(NCC)c1	C#Cc1[c]ccc(NCC)c1 + [H]	481
mercapto	CCNc1cccc(S)c1	CCNc1cc[c]c(S)c1 + [H]	477
hydroxymethyl	CCNc1cccc(CO)c1	CCNc1cc[c]c(CO)c1 + [H]	476
phenyl	CCNc1cccc(-c2ccccc2)c1	CCNc1cc[c]c(-c2ccccc2)c1 + [H]	475
H	CCNc1ccccc1	CCNc1cc[c]cc1 + [H]	476
cyano	CCNc1cccc(C#N)c1	CCNc1cc[c]c(C#N)c1 + [H]	483
methoxycarbonyl	CCNc1cccc(C(=O)OC)c1	CCNc1cc[c]c(C(=O)OC)c1 + [H]	480
bromo	CCNc1cccc(Br)c1	CCNc1cc[c]c(Br)c1 + [H]	482
amino	CCNc1cccc(N)c1	CCNc1cc[c]c(N)c1 + [H]	478
carboxy	CCNc1cccc(C(=O)O)c1	CCNc1cc[c]c(C(=O)O)c1 + [H]	480
formyl	CCNc1cccc(C=O)c1	CCNc1cc[c]c(C=O)c1 + [H]	479
carbamoyl	CCNc1cccc(C(N)=O)c1	CCNc1cc[c]c(C(N)=O)c1 + [H]	468
acetoxy	CCNc1cccc(OC(C)=O)c1	CCNc1cc[c]c(OC(C)=O)c1 + [H]	484
hydroxy	CCNc1cccc(O)c1	CCNc1cc[c]c(O)c1 + [H]	479
methyl	CCNc1cccc(C)c1	CCNc1cc[c]c(C)c1 + [H]	475
dimethylamino	CCNc1cccc(N(C)C)c1	CCNc1cc[c]c(N(C)C)c1 + [H]	470
benzyl	CCNc1cccc(Cc2ccccc2)c1	CCNc1cc[c]c(Cc2ccccc2)c1 + [H]	476
vinyl	C=Cc1cccc(NCC)c1	C=Cc1[c]ccc(NCC)c1 + [H]	474
nitro	CCNc1cccc([N+](=O)[O-])c1	CCNc1cc[c]c([N+](=O)[O-])c1 + [H]	487
acetamido	CCNc1cccc(NC(C)=O)c1	CCNc1cc[c]c(NC(C)=O)c1 + [H]	477
trifluoromethyl	CCNc1cccc(C(F)(F)F)c1	CCNc1cc[c]c(C(F)(F)F)c1 + [H]	482
isopropyl	CCNc1cccc(C(C)C)c1	CCNc1cc[c]c(C(C)C)c1 + [H]	473
chloro	CCNc1cccc(Cl)c1	CCNc1cc[c]c(Cl)c1 + [H]	483
methylsulfonyl	CCNc1cccc(S(C)(=O)=O)c1	CCNc1cc[c]c(S(C)(=O)=O)c1 + [H]	483
aminomethyl	CCNc1cccc(CN)c1	CCNc1cc[c]c(CN)c1 + [H]	475
ethyl	CCNc1cccc(CC)c1	CCNc1cc[c]c(CC)c1 + [H]	475
fluoro	CCNc1cccc(F)c1	CCNc1cc[c]c(F)c1 + [H]	486
tert-butyl	CCNc1cccc(C(C)(C)C)c1	CCNc1cc[c]c(C(C)(C)C)c1 + [H]	470
cyclopropyl	CCNc1cccc(C2CC2)c1	CCNc1cc[c]c(C2CC2)c1 + [H]	473

Deprotonation enthalpy:

substituent	molecule	product	deprotonation enthalpy (kJ/mol)
methylsulfonyl	COC(=O)CSCS(C)(=O)=O	COC(=O)CS[CH-]S(C)(=O)=O	1465
cyano	COC(=O)CSCC#N	COC(=O)CS[CH-]C#N	1468
acetyl	COC(=O)CSCC(C)=O	COC(=O)CS[CH-]C(C)=O	1468
formyl	COC(=O)CSCC=O	COC(=O)CS[CH-]C=O	1460
carbamoyl	COC(=O)CSCC(N)=O	COC(=O)CS[CH-]C(N)=O	1492
carboxy	COC(=O)CSCC(=O)O	COC(=O)CS[CH-]C(=O)O	1465
nitro	COC(=O)CSC[N+](=O)[O-]	COC(=O)CS[CH-][N+](=O)[O-]	1428